Bond dissociation enthalpies of CC1C(O)CSC1CN (computed, gas phase, 298.15 K, from a machine-learned potential, ±2 kJ/mol)

bond: radicals formed, bond dissociation enthalpy (kJ/mol)
C-C: [CH3] (methyl radical) + NCC1[CH]C(O)CS1, 370.9
C-O: CC1[CH]CSC1CN + [OH] (hydroxyl radical), 414.1
C-C: CC1[CH]SCC1O + [CH2]N, 325.1
C-N: [CH2]C1SCC(O)C1C + [NH2] (amino radical), 369.4
C-H: [CH2]C1C(O)CSC1CN + [H] (hydrogen atom), 425.7
C-H: C[C]1C(O)CSC1CN + [H] (hydrogen atom), 401.5
C-H: CC1[C](O)CSC1CN + [H] (hydrogen atom), 407.0
O-H: CC1C([O])CSC1CN + [H] (hydrogen atom), 457.3
C-H: CC1C(O)[CH]SC1CN + [H] (hydrogen atom), 382.3
C-H: CC1[C](CN)SCC1O + [H] (hydrogen atom), 387.6
C-H: CC1C(O)CSC1[CH]N + [H] (hydrogen atom), 389.5
N-H: CC1C(O)CSC1C[NH] + [H] (hydrogen atom), 431.7